## Reaction enthalpies from bond strengths, computed (isolated molecules, 298.15 K, bond dissociation enthalpies in kJ/mol, machine-learned potential, ±2 kJ/mol)

OCc1ccc[nH]1 + C → COCc1ccc[nH]1 + [H][H]; broken O-H in OCc1ccc[nH]1 441, C-H in C 438; formed O-C in COCc1ccc[nH]1 351, H-H in [H][H] 435; ΔH 879 - 786 = 93 kJ/mol

Sc1ccc(C2CC2)[nH]1 + C → Cc1ccc(S)[nH]1 + C1CC1; broken C-C in Sc1ccc(C2CC2)[nH]1 501, C-H in C 438; formed C-C in Cc1ccc(S)[nH]1 464, C-H in C1CC1 455; ΔH 939 - 919 = 20 kJ/mol